Calculated bonds broken and formed (gas phase, 298.15 K, bond dissociation enthalpies in kJ/mol, ±2 kJ/mol)

N#CC(CC=O)c1ccc(F)cc1 + hydrogen bromide (Br) -> Fc1ccc(Br)cc1 + N#CCCC=O; broken C-C in N#CC(CC=O)c1ccc(F)cc1 396, Br-H in hydrogen bromide (Br) 365; formed C-Br in Fc1ccc(Br)cc1 344, C-H in N#CCCC=O 391; ΔH 761 - 735 = 26 kJ/mol